Computed heats of reaction (isolated molecules, 298.15 K, from a machine-learned potential, ±2 kJ/mol):

reaction: type; heat of reaction (kJ/mol)
C1=CC2CCC1C2 + bromine (BrBr) -> BrC1C2CCC(C2)C1Br: addition of bromine to the C=C bond; -144
C1=CC2CCC1C2 + hydrogen chloride (Cl) -> ClC1CC2CCC1C2: addition of hydrogen chloride to the C=C bond; -86
C1=CC2CCC1C2 + chlorine (ClCl) -> ClC1CC2C=CC1C2 + hydrogen chloride (Cl): chlorination of a saturated carbon; -131
C1=CC2CCC1C2 + chlorine (ClCl) -> ClC1C2C=CC1CC2 + hydrogen chloride (Cl): chlorination of a saturated carbon; -136